Calculated positions (Å) and forces (eV/Å, ±0.009), a distorted molecule. Atoms in the order of the SMILES, hydrogens last

## C=C[C@@H](S/C=C\S)c1ccc(Cl)cc1

Energy above the relaxed shape: 2.110 eV

atom x y z Fx Fy Fz
C1 -0.988 -0.416 2.774 2.932 -5.195 4.398
C2 -1.011 0.063 1.626 -1.007 4.756 -6.127
C3 -0.116 -0.203 0.478 1.619 -5.137 1.353
S4 -0.978 -1.186 -0.793 -0.161 1.447 -1.877
C5 -1.577 -2.514 0.010 -0.425 -4.984 0.090
C6 -1.597 -3.847 -0.511 -0.740 2.573 2.313
S7 -1.104 -4.311 -2.078 -0.529 -1.949 -0.251
C8 0.578 0.852 -0.198 1.784 1.900 0.656
C9 2.022 1.063 -0.089 -2.230 -0.081 -0.772
C10 2.644 2.142 -0.653 -1.192 0.735 0.170
C11 1.780 3.188 -1.269 4.662 -3.330 1.676
Cl12 2.628 4.408 -1.997 0.580 1.865 -0.919
C13 0.499 2.973 -1.326 -5.754 0.983 -1.071
C14 -0.167 1.817 -0.747 0.138 2.861 -2.232
H15 -0.289 -1.285 3.060 -0.701 1.416 -0.770
H16 -1.572 -0.212 3.583 -1.913 1.061 1.652
H17 -1.703 0.890 1.307 0.305 -0.787 0.826
H18 0.665 -0.986 0.769 -0.757 1.037 0.222
H19 -1.958 -2.460 1.012 -0.082 0.418 0.297
H20 -2.062 -4.657 0.126 0.601 1.089 -0.917
H21 -0.524 -3.210 -2.387 0.786 1.555 -0.405
H22 2.497 0.272 0.411 1.115 -0.646 0.494
H23 3.730 2.235 -0.556 -0.518 0.270 -0.273
H24 -0.156 3.772 -1.873 1.188 -1.612 1.114
H25 -1.244 1.778 -0.913 0.300 -0.246 0.356